Electron affinities of radicals (computed, isolated molecules, 298.15 K, ±0.5 kcal/mol)

radical             anion                electron affinity (kcal/mol)
[CH2]C(=O)c1ncccn1  [CH2-]C(=O)c1ncccn1  45.8
C=Cc1nccc([NH])n1   C=Cc1nccc([NH-])n1   62.0
C#Cc1nccc([S])n1    C#Cc1nccc([S-])n1    75.2
[C]#Cc1nccc(S)n1    [C-]#Cc1nccc(S)n1    83.5
[C]#Cc1ccncn1       [C-]#Cc1ccncn1       86.5